Isomers of C6H12N2O, computed (gas phase, 298.15 K, ±0.8 kJ/mol)

isomer	enthalpy above the lowest of these (kJ/mol)
COC/C=C/C=N/CN	0
COC/C=C\C=N\CN	9
COC/C=C/C=N\CN	11
COC/C=C\C=N/CN	22